Relaxed molecules, calculated positions (Å). Atoms in the order of the SMILES, hydrogens last

# Cc1ccc(N(C)C)o1

atom x y z
C1 -1.771 -0.452 -2.718
C2 -0.829 0.153 -1.749
C3 -0.213 1.352 -1.655
C4 0.561 1.336 -0.442
C5 0.364 0.104 0.099
N6 0.891 -0.544 1.201
C7 1.751 0.311 1.995
C8 -0.079 -1.274 2.006
O9 -0.479 -0.631 -0.674
H10 -1.370 -1.375 -3.135
H11 -2.727 -0.683 -2.248
H12 -1.949 0.247 -3.532
H13 -0.308 2.163 -2.357
H14 1.170 2.125 -0.041
H15 1.202 1.144 2.453
H16 2.544 0.715 1.369
H17 2.202 -0.287 2.784
H18 -0.669 -1.923 1.369
H19 -0.752 -0.598 2.547
H20 0.459 -1.885 2.728

# Br/C=C\C=C/[C@@H]1CO1

atom x y z
Br1 -1.643 2.782 2.699
C2 -2.101 1.816 1.150
C3 -1.255 1.025 0.481
C4 0.134 0.790 0.820
C5 0.968 -0.032 0.163
C6 0.636 -0.857 -1.008
C7 1.322 -2.136 -1.225
O8 1.688 -0.985 -1.979
H9 -3.125 1.968 0.851
H10 -1.670 0.536 -0.391
H11 0.516 1.329 1.677
H12 1.994 -0.118 0.502
H13 -0.344 -0.741 -1.451
H14 2.058 -2.463 -0.502
H15 0.819 -2.914 -1.785

# COc1ccc([C@@H]2NC(=O)[C@@H]2[S@@](C)=O)cc1

atom x y z
C1 -3.744 1.152 2.843
O2 -3.454 0.018 2.049
C3 -2.471 0.151 1.123
C4 -2.166 -0.997 0.390
C5 -1.170 -0.964 -0.571
C6 -0.467 0.213 -0.829
C7 0.648 0.274 -1.832
N8 0.793 -0.894 -2.705
C9 2.046 -1.240 -2.301
O10 2.794 -2.134 -2.595
C11 2.099 -0.037 -1.337
S12 2.270 -0.403 0.420
C13 3.950 -1.014 0.270
O14 2.340 0.910 1.103
C15 -0.782 1.351 -0.097
C16 -1.774 1.332 0.878
H17 -4.524 0.844 3.530
H18 -4.106 1.980 2.230
H19 -2.866 1.473 3.406
H20 -2.717 -1.903 0.595
H21 -0.933 -1.866 -1.118
H22 0.611 1.213 -2.385
H23 0.188 -1.295 -3.404
H24 2.846 0.715 -1.589
H25 3.962 -1.859 -0.418
H26 4.579 -0.203 -0.092
H27 4.264 -1.316 1.266
H28 -0.231 2.267 -0.266
H29 -1.982 2.231 1.437

# CC(C)(C)[C@@H](O)S

atom x y z
C1 0.286 -0.938 1.389
C2 0.206 -0.224 0.043
C3 -0.671 -1.018 -0.920
C4 1.617 -0.102 -0.539
C5 -0.328 1.201 0.248
O6 -0.279 1.876 -0.990
S7 -1.981 1.338 1.004
H8 0.757 -1.913 1.256
H9 -0.701 -1.086 1.822
H10 0.890 -0.369 2.098
H11 -0.783 -0.496 -1.869
H12 -0.211 -1.988 -1.115
H13 -1.660 -1.204 -0.500
H14 2.259 0.485 0.120
H15 2.058 -1.094 -0.642
H16 1.601 0.375 -1.515
H17 0.314 1.697 0.985
H18 -0.730 2.715 -0.878
H19 -2.642 0.742 0.005

# O=[N+]([O-])CC[C@@H](O)Br

atom x y z
O1 2.049 -0.126 1.810
N2 1.774 -0.103 0.620
O3 2.261 0.657 -0.204
C4 0.713 -1.042 0.150
C5 -0.653 -0.441 0.451
C6 -0.923 0.793 -0.377
O7 -0.936 0.430 -1.709
Br8 -2.669 1.543 0.173
H9 0.859 -1.964 0.702
H10 0.868 -1.181 -0.914
H11 -1.413 -1.184 0.210
H12 -0.730 -0.204 1.510
H13 -0.228 1.604 -0.171
H14 -0.972 1.220 -2.254

# CC[C@@H](CN)c1ccc(C)cc1

atom x y z
C1 1.447 -2.034 1.779
C2 2.091 -0.729 1.336
C3 1.090 0.421 1.214
C4 1.805 1.725 0.870
N5 0.868 2.845 0.910
C6 0.001 0.126 0.209
C7 -1.340 0.121 0.586
C8 -2.346 -0.147 -0.338
C9 -2.044 -0.412 -1.671
C10 -3.131 -0.667 -2.678
C11 -0.701 -0.407 -2.050
C12 0.304 -0.142 -1.127
H13 2.189 -2.826 1.881
H14 0.698 -2.364 1.059
H15 0.949 -1.912 2.742
H16 2.864 -0.439 2.052
H17 2.598 -0.874 0.378
H18 0.610 0.565 2.187
H19 2.306 1.605 -0.100
H20 2.581 1.907 1.614
H21 1.340 3.709 0.679
H22 0.144 2.710 0.215
H23 -1.600 0.326 1.617
H24 -3.380 -0.150 -0.016
H25 -3.462 0.266 -3.135
H26 -3.998 -1.131 -2.209
H27 -2.783 -1.321 -3.475
H28 -0.439 -0.618 -3.079
H29 1.336 -0.149 -1.455